Calculated bond dissociation enthalpy by substituent (gas phase, 298.15 K, ±0.5 kcal/mol)

substituent: molecule, product, bond dissociation enthalpy (kcal/mol)
- acetoxy: CC(=O)OCC(CC=O)OC(F)(F)F, CC(=O)OC[CH]OC(F)(F)F + [CH2]C=O, 81.8
- H: CC(CC=O)OC(F)(F)F, C[CH]OC(F)(F)F + [CH2]C=O, 82.1
- ethyl: CCCC(CC=O)OC(F)(F)F, CCC[CH]OC(F)(F)F + [CH2]C=O, 82.4
- isopropenyl: C=C(C)CC(CC=O)OC(F)(F)F, C=C(C)C[CH]OC(F)(F)F + [CH2]C=O, 82.8
- ethynyl: C#CCC(CC=O)OC(F)(F)F, C#CC[CH]OC(F)(F)F + [CH2]C=O, 82.8
- hydroxymethyl: O=CCC(CCO)OC(F)(F)F, [CH2]C=O + OCC[CH]OC(F)(F)F, 83.2
- 4-methylphenyl: Cc1ccc(CC(CC=O)OC(F)(F)F)cc1, Cc1ccc(C[CH]OC(F)(F)F)cc1 + [CH2]C=O, 83.3

- methylthio: CSC1CC(=O)N(NC(C)=O)C1, CSC1[CH]C(=O)N(NC(C)=O)C1 + [H], 93.4
- tert-butyl: CC(=O)NN1CC(C(C)(C)C)CC1=O, CC(=O)NN1CC(C(C)(C)C)[CH]C1=O + [H], 94.2
- phenyl: CC(=O)NN1CC(c2ccccc2)CC1=O, CC(=O)NN1CC(c2ccccc2)[CH]C1=O + [H], 94.9
- carbamoyl: CC(=O)NN1CC(C(N)=O)CC1=O, CC(=O)NN1CC(C(N)=O)[CH]C1=O + [H], 95.0
- ethyl: CCC1CC(=O)N(NC(C)=O)C1, CCC1[CH]C(=O)N(NC(C)=O)C1 + [H], 95.4
- cyclopropyl: CC(=O)NN1CC(C2CC2)CC1=O, CC(=O)NN1CC(C2CC2)[CH]C1=O + [H], 95.7
- methyl: CC(=O)NN1CC(C)CC1=O, CC(=O)NN1CC(C)[CH]C1=O + [H], 95.7
- carboxy: CC(=O)NN1CC(C(=O)O)CC1=O, CC(=O)NN1CC(C(=O)O)[CH]C1=O + [H], 96.1
- chloro: CC(=O)NN1CC(Cl)CC1=O, CC(=O)NN1CC(Cl)[CH]C1=O + [H], 96.1
- methoxycarbonyl: COC(=O)C1CC(=O)N(NC(C)=O)C1, COC(=O)C1[CH]C(=O)N(NC(C)=O)C1 + [H], 96.1
- hydroxymethyl: CC(=O)NN1CC(CO)CC1=O, CC(=O)NN1CC(CO)[CH]C1=O + [H], 96.3
- trifluoromethyl: CC(=O)NN1CC(C(F)(F)F)CC1=O, CC(=O)NN1CC(C(F)(F)F)[CH]C1=O + [H], 96.5
- amino: CC(=O)NN1CC(N)CC1=O, CC(=O)NN1CC(N)[CH]C1=O + [H], 96.6
- acetamido: CC(=O)NC1CC(=O)N(NC(C)=O)C1, CC(=O)NC1[CH]C(=O)N(NC(C)=O)C1 + [H], 96.6
- ethynyl: C#CC1CC(=O)N(NC(C)=O)C1, C#CC1[CH]C(=O)N(NC(C)=O)C1 + [H], 96.9
- hydroxy: CC(=O)NN1CC(O)CC1=O, CC(=O)NN1CC(O)[CH]C1=O + [H], 97.1
- methoxy: COC1CC(=O)N(NC(C)=O)C1, COC1[CH]C(=O)N(NC(C)=O)C1 + [H], 97.3
- cyano: CC(=O)NN1CC(C#N)CC1=O, CC(=O)NN1CC(C#N)[CH]C1=O + [H], 97.6
- nitro: CC(=O)NN1CC([N+](=O)[O-])CC1=O, CC(=O)NN1CC([N+](=O)[O-])[CH]C1=O + [H], 97.7
- fluoro: CC(=O)NN1CC(F)CC1=O, CC(=O)NN1CC(F)[CH]C1=O + [H], 98.2

- vinyl: C=CCCCOC, C=C[CH]CCOC + [H], 86.0
- phenyl: COCCCc1ccccc1, COCC[CH]c1ccccc1 + [H], 89.3
- amino: COCCCN, COCC[CH]N + [H], 90.7
- formyl: COCCCC=O, COCC[CH]C=O + [H], 91.0
- dimethylamino: COCCCN(C)C, COCC[CH]N(C)C + [H], 92.4
- hydroxy: COCCCO, COCC[CH]O + [H], 93.5
- mercapto: COCCCS, COCC[CH]S + [H], 94.6
- carbamoyl: COCCCC(N)=O, COCC[CH]C(N)=O + [H], 95.0
- methoxy: COCCCOC, CO[CH]CCOC + [H], 95.5
- nitro: COCCC[N+](=O)[O-], COCC[CH][N+](=O)[O-] + [H], 96.9
- chloro: COCCCCl, COCC[CH]Cl + [H], 98.2
- aminomethyl: COCCCCN, COCC[CH]CN + [H], 98.7
- isopropyl: COCCCC(C)C, COCC[CH]C(C)C + [H], 99.5
- bromo: COCCCBr, COCC[CH]Br + [H], 99.5
- tert-butyl: COCCCC(C)(C)C, COCC[CH]C(C)(C)C + [H], 99.5
- methylsulfonyl: COCCCS(C)(=O)=O, COCC[CH]S(C)(=O)=O + [H], 100.0
- fluoro: COCCCF, COCC[CH]F + [H], 100.1
- methoxymethyl: COCCCCOC, COC[CH]CCOC + [H], 100.2
- propargyl: C#CCCCCOC, C#CC[CH]CCOC + [H], 100.3
- H: CCCOC, [CH2]CCOC + [H], 101.6